Conformers of CCO[C@H]1CCC[C@](C(C)(C)C)([Si](C)(C)CC(N)=O)N1 (computed, gas phase, atoms numbered as in the SMILES, hydrogens last, ±0.4 kJ/mol)

| conformer | shape | energy above the lowest (kJ/mol) |
| --- | --- | --- |
| 1 | C1-C2-O3-C4 172°; C2-O3-C4-C5 77°; C7-C8-C9-C10 161°; C7-C8-Si13-C14 49°; C8-Si13-C16-C17 156°; O3 on C4 axial; C9 on C8 axial; Si13 on C8 axial | 0.0 |
| 2 | C1-C2-O3-C4 174°; C2-O3-C4-C5 157°; C7-C8-C9-C10 163°; C7-C8-Si13-C14 176°; C8-Si13-C16-C17 -144° | 1.3 |
| 3 | C1-C2-O3-C4 174°; C2-O3-C4-C5 154°; C7-C8-C9-C10 -78°; C7-C8-Si13-C14 46°; C8-Si13-C16-C17 62°; O3 on C4 axial; C9 on C8 axial; Si13 on C8 axial | 1.4 |
| 4 | C1-C2-O3-C4 175°; C2-O3-C4-C5 157°; C7-C8-C9-C10 164°; C7-C8-Si13-C14 173°; C8-Si13-C16-C17 140° | 1.7 |
| 5 | C1-C2-O3-C4 174°; C2-O3-C4-C5 78°; C7-C8-C9-C10 -74°; C7-C8-Si13-C14 -70°; C8-Si13-C16-C17 165° | 24.7 |